# Calculated tautomers (gas phase, 298.15 K, from a machine-learned potential, ±0.3 kcal/mol)

tautomer A: tautomer B | ΔH (A to B) (kcal/mol) | ΔG (A to B) (kcal/mol) | B at equilibrium (%)
- CN(C)C(O)=C[SiH3]: CN(C)C(=O)C[SiH3] | -19.4 | -20.0 | >99